**Computed electron affinities of radicals (gas phase, 298.15 K, from a machine-learned potential, ±0.5 kcal/mol)**

radical: anion; electron affinity (kcal/mol)
CSCN(C)C(=O)[CH]S(C)(=O)=O: CSCN(C)C(=O)[CH-]S(C)(=O)=O; 72.6
[CH2]S(=O)(=O)CC(=O)N(C)CSC: [CH2-]S(=O)(=O)CC(=O)N(C)CSC; 57.3
[C]#Cc1cc(SC)ccn1: [C-]#Cc1cc(SC)ccn1; 79.2
[NH]Cc1cc(CN)on1: [NH-]Cc1cc(CN)on1; 29.3
[NH]Cc1cc(CN)no1: [NH-]Cc1cc(CN)no1; 31.4
[NH]CC(CC1CC1)[N+](=O)[O-]: [NH-]CC(CC1CC1)[N+](=O)[O-]; 37.4
[CH2]C(=O)OC(CC#N)Cc1ccccc1: [CH2-]C(=O)OC(CC#N)Cc1ccccc1; 52.6